Relaxed molecules, computed positions (Å). Atoms in the order of the SMILES, hydrogens last

C1: at (0.40, -2.82, -2.65)
S2: at (1.27, -2.41, -1.14)
O3: at (0.50, -2.99, -0.02)
C4: at (0.85, -0.62, -1.14)
C5: at (1.73, 0.12, -2.13)
O6: at (1.79, -0.05, -3.32)
N7: at (2.49, 1.01, -1.40)
C8: at (2.24, 1.02, -0.04)
O9: at (2.79, 1.73, 0.76)
C10: at (1.16, -0.02, 0.24)
C11: at (-0.07, 0.51, 0.95)
C12: at (-0.28, 1.87, 1.18)
C13: at (-1.44, 2.30, 1.80)
C14: at (-2.40, 1.37, 2.20)
C15: at (-3.60, 1.82, 2.84)
N16: at (-4.58, 2.18, 3.35)
C17: at (-2.19, 0.01, 1.98)
C18: at (-1.03, -0.42, 1.35)
H19: at (-0.66, -2.63, -2.49)
H20: at (0.57, -3.87, -2.84)
H21: at (0.79, -2.20, -3.46)
H22: at (-0.20, -0.53, -1.41)
H23: at (3.18, 1.61, -1.83)
H24: at (1.62, -0.78, 0.89)
H25: at (0.47, 2.59, 0.89)
H26: at (-1.61, 3.35, 1.97)
H27: at (-2.94, -0.71, 2.29)
H28: at (-0.86, -1.47, 1.17)

Bonds of each atom but hydrogen, with their lengths:
C1: S2 1.79, H19 1.09, H20 1.08, H21 1.09
S2: C1 1.79, O3 1.48, C4 1.84
O3: S2 1.48
C4: S2 1.84, C5 1.52, C10 1.54, H22 1.09
C5: C4 1.52, O6 1.20, N7 1.38
O6: C5 1.20
N7: C5 1.38, C8 1.38, H23 1.01
C8: N7 1.38, O9 1.20, C10 1.53
O9: C8 1.20
C10: C4 1.54, C8 1.53, C11 1.52, H24 1.10
C11: C10 1.52, C12 1.40, C18 1.40
C12: C11 1.40, C13 1.38, H25 1.08
C13: C12 1.38, C14 1.40, H26 1.08
C14: C13 1.40, C15 1.43, C17 1.39
C15: C14 1.43, N16 1.16
N16: C15 1.16
C17: C14 1.39, C18 1.39, H27 1.08
C18: C11 1.40, C17 1.39, H28 1.08

Double bonds: S2=O3, C5=O6, C8=O9
Triple bond: C15#N16
Aromatic bonds: C11:C12, C11:C18, C12:C13, C13:C14, C14:C17, C17:C18

SMILES: C[S@](=O)[C@@H]1C(=O)NC(=O)[C@H]1c1ccc(C#N)cc1

O1: at (-2.60, -2.46, 1.73)
O2: at (-2.37, -2.38, 0.31)
C3: at (-2.05, -1.10, -0.04)
C4: at (-1.97, -0.02, 0.74)
C5: at (-1.56, 1.31, 0.19)
C6: at (-0.15, 1.72, 0.64)
C7: at (0.91, 0.86, 0.02)
C8: at (1.44, 1.19, -1.23)
C9: at (2.38, 0.37, -1.85)
C10: at (2.81, -0.79, -1.22)
C11: at (2.29, -1.13, 0.03)
C12: at (1.35, -0.31, 0.64)
H13: at (-3.56, -2.56, 1.74)
H14: at (-1.85, -1.08, -1.11)
H15: at (-2.15, -0.12, 1.80)
H16: at (-1.60, 1.30, -0.90)
H17: at (-2.27, 2.07, 0.53)
H18: at (-0.09, 1.66, 1.73)
H19: at (0.02, 2.76, 0.37)
H20: at (1.12, 2.10, -1.72)
H21: at (2.79, 0.65, -2.81)
H22: at (3.54, -1.43, -1.70)
H23: at (2.62, -2.04, 0.52)
H24: at (0.95, -0.58, 1.60)

Bonds of each atom but hydrogen, with their lengths:
O1: O2 1.44, H13 0.97
O2: O1 1.44, C3 1.37
C3: O2 1.37, C4 1.33, H14 1.09
C4: C3 1.33, C5 1.50, H15 1.08
C5: C4 1.50, C6 1.54, H16 1.09, H17 1.09
C6: C5 1.54, C7 1.50, H18 1.09, H19 1.09
C7: C6 1.50, C8 1.40, C12 1.40
C8: C7 1.40, C9 1.39, H20 1.08
C9: C8 1.39, C10 1.39, H21 1.08
C10: C9 1.39, C11 1.40, H22 1.08
C11: C10 1.40, C12 1.39, H23 1.08
C12: C7 1.40, C11 1.39, H24 1.07

Double bond: C3=C4
Aromatic bonds: C7:C8, C7:C12, C8:C9, C9:C10, C10:C11, C11:C12

SMILES: OO/C=C/CCc1ccccc1

Si1: at (-1.50, -2.82, 1.39)
C2: at (-0.41, -1.84, 0.23)
C3: at (-0.83, -1.55, -1.18)
N4: at (-0.95, -0.53, -0.16)
C5: at (-0.06, 0.57, -0.19)
C6: at (0.68, 0.91, 0.94)
C7: at (1.50, 2.03, 0.93)
C8: at (1.57, 2.81, -0.21)
Cl9: at (2.60, 4.21, -0.23)
C10: at (0.85, 2.48, -1.35)
C11: at (0.03, 1.36, -1.34)
H12: at (-1.09, -4.24, 1.39)
H13: at (-2.89, -2.71, 0.91)
H14: at (-1.39, -2.28, 2.76)
H15: at (0.66, -1.87, 0.37)
H16: at (-1.76, -1.94, -1.56)
H17: at (-0.04, -1.42, -1.90)
H18: at (0.60, 0.30, 1.83)
H19: at (2.07, 2.30, 1.81)
H20: at (0.92, 3.10, -2.23)
H21: at (-0.55, 1.10, -2.21)

Bonds of each atom but hydrogen, with their lengths:
Si1: C2 1.87, H12 1.48, H13 1.47, H14 1.48
C2: Si1 1.87, C3 1.50, N4 1.47, H15 1.08
C3: C2 1.50, N4 1.45, H16 1.08, H17 1.08
N4: C2 1.47, C3 1.45, C5 1.42
C5: N4 1.42, C6 1.39, C11 1.40
C6: C5 1.39, C7 1.39, H18 1.08
C7: C6 1.39, C8 1.38, H19 1.08
C8: C7 1.38, Cl9 1.74, C10 1.39
Cl9: C8 1.74
C10: C8 1.39, C11 1.39, H20 1.08
C11: C5 1.40, C10 1.39, H21 1.08

Aromatic bonds: C5:C6, C5:C11, C6:C7, C7:C8, C8:C10, C10:C11

SMILES: [SiH3][C@H]1CN1c1ccc(Cl)cc1